# Calculated conformers (gas phase, atoms numbered as in the SMILES, hydrogens last, ±0.4 kJ/mol)

## COc1ccc(COC[S@@](C)=O)cc1

conformer	shape	energy above the lowest (kJ/mol)
1	C1-O2-C3-C4 179°; C5-C6-C7-O8 -70°; C6-C7-O8-C9 -56°; C7-O8-C9-S10 -75°; O8-C9-S10-C11 -46°	0.0
2	C1-O2-C3-C4 -179°; C5-C6-C7-O8 69°; C6-C7-O8-C9 59°; C7-O8-C9-S10 75°; O8-C9-S10-C11 173°	3.0
3	C1-O2-C3-C4 180°; C5-C6-C7-O8 91°; C6-C7-O8-C9 148°; C7-O8-C9-S10 -86°; O8-C9-S10-C11 -54°	4.1

## COc1ccc(COCS)cc1

conformer	shape	energy above the lowest (kJ/mol)
1	C1-O2-C3-C4 -1°; C5-C6-C7-O8 -120°; C6-C7-O8-C9 -177°; C7-O8-C9-S10 -72°; O8-C9-S10-H22 -70°	0.0
2	C1-O2-C3-C4 179°; C5-C6-C7-O8 -128°; C6-C7-O8-C9 -174°; C7-O8-C9-S10 72°; O8-C9-S10-H22 70°	1.0
3	C1-O2-C3-C4 1°; C5-C6-C7-O8 132°; C6-C7-O8-C9 -67°; C7-O8-C9-S10 176°; O8-C9-S10-H22 69°	5.5
4	C1-O2-C3-C4 1°; C5-C6-C7-O8 45°; C6-C7-O8-C9 68°; C7-O8-C9-S10 -175°; O8-C9-S10-H22 -69°	5.9
5	C1-O2-C3-C4 -179°; C5-C6-C7-O8 -53°; C6-C7-O8-C9 -69°; C7-O8-C9-S10 177°; O8-C9-S10-H22 -75°	6.0

## COc1ccc(COCc2ccco2)cc1

conformer	shape	energy above the lowest (kJ/mol)
1	C1-O2-C3-C4 -179°; C5-C6-C7-O8 125°; C6-C7-O8-C9 -62°; C7-O8-C9-C10 -60°; O8-C9-C10-C11 115°	0.0
2	C1-O2-C3-C4 1°; C5-C6-C7-O8 -128°; C6-C7-O8-C9 67°; C7-O8-C9-C10 -180°; O8-C9-C10-C11 104°	4.6
3	C1-O2-C3-C4 1°; C5-C6-C7-O8 122°; C6-C7-O8-C9 175°; C7-O8-C9-C10 -67°; O8-C9-C10-C11 116°	5.8
4	C1-O2-C3-C4 -179°; C5-C6-C7-O8 140°; C6-C7-O8-C9 175°; C7-O8-C9-C10 -68°; O8-C9-C10-C11 115°	6.4
5	C1-O2-C3-C4 -1°; C5-C6-C7-O8 127°; C6-C7-O8-C9 -67°; C7-O8-C9-C10 180°; O8-C9-C10-C11 -1°	6.6

## CP(C)COCBr

conformer	shape	energy above the lowest (kJ/mol)
1	C1-P2-C4-O5 -50°; P2-C4-O5-C6 174°; C4-O5-C6-Br7 72°	0.0
2	C1-P2-C4-O5 -79°; P2-C4-O5-C6 -75°; C4-O5-C6-Br7 -73°	3.9
3	C1-P2-C4-O5 -76°; P2-C4-O5-C6 175°; C4-O5-C6-Br7 71°	6.5
4	C1-P2-C4-O5 -51°; P2-C4-O5-C6 -180°; C4-O5-C6-Br7 180°	17.7

## CP(C)COCCC#N

conformer	shape	energy above the lowest (kJ/mol)
1	C1-P2-C4-O5 51°; P2-C4-O5-C6 179°; C4-O5-C6-C7 -180°; O5-C6-C7-C8 180°	0.0
2	C1-P2-C4-O5 52°; P2-C4-O5-C6 -172°; C4-O5-C6-C7 177°; O5-C6-C7-C8 -62°	0.1
3	C1-P2-C4-O5 51°; P2-C4-O5-C6 -177°; C4-O5-C6-C7 175°; O5-C6-C7-C8 -65°	0.2
4	C1-P2-C4-O5 177°; P2-C4-O5-C6 77°; C4-O5-C6-C7 -178°; O5-C6-C7-C8 -180°	4.8
5	C1-P2-C4-O5 48°; P2-C4-O5-C6 177°; C4-O5-C6-C7 -83°; O5-C6-C7-C8 -179°	5.1

## CP(C)COCOC(F)(F)F

conformer	shape	energy above the lowest (kJ/mol)
1	C1-P2-C4-O5 -48°; P2-C4-O5-C6 -175°; C4-O5-C6-O7 68°; O5-C6-O7-C8 75°; C6-O7-C8-F9 -67°	0.0
2	C1-P2-C4-O5 -49°; P2-C4-O5-C6 -178°; C4-O5-C6-O7 73°; O5-C6-O7-C8 -133°; C6-O7-C8-F9 -59°	4.3
3	C1-P2-C4-O5 -179°; P2-C4-O5-C6 -80°; C4-O5-C6-O7 -70°; O5-C6-O7-C8 -73°; C6-O7-C8-F9 71°	5.2
4	C1-P2-C4-O5 -175°; P2-C4-O5-C6 -178°; C4-O5-C6-O7 -67°; O5-C6-O7-C8 -70°; C6-O7-C8-F9 73°	5.5
5	C1-P2-C4-O5 -174°; P2-C4-O5-C6 177°; C4-O5-C6-O7 -69°; O5-C6-O7-C8 -80°; C6-O7-C8-F9 -176°	6.0